Computed geometry and vibrations (gas phase, Å, at the energy minimum):

OC1CCOCC1, C5H10O2

Frequencies (harmonic, cm-1): 169, 234, 267, 346, 362, 413, 482, 487, 617, 828, 836, 888, 924, 1003, 1016, 1035, 1102, 1121, 1154, 1169, 1192, 1248, 1273, 1302, 1321, 1345, 1359, 1384, 1407, 1422, 1446, 1478, 1496, 1505, 1514, 2973, 2977, 2983, 3032, 3052, 3091, 3106, 3112, 3116, 3834
Zero-point energy: 397 kJ/mol
Entropy at 298.15 K (vibrations below 60 cm^-1 counted as 60): 332.4 J/(mol K)
Rotational constants (GHz): 4.706, 2.285, 1.678

17
OC1CCOCC1 C5H10O2
H -1.8963 1.1791 0.1468
H -0.3362 2.2410 1.8173
H 1.9909 -0.3113 1.1204
C 0.0540 0.5840 0.8688
C 0.9299 -1.3235 -0.4612
H -1.8549 -0.3655 -1.8381
H 1.8029 -1.7650 -0.9354
H -0.3884 -0.0864 1.6178
O 0.4491 1.8003 1.4861
C -0.9513 0.7992 -0.2507
C -1.1938 -0.5101 -0.9869
O 0.0107 -1.0430 -1.5018
H 1.7966 0.6396 -0.3557
C 1.3017 -0.0683 0.3110
H -0.5505 1.5396 -0.9448
H 0.4947 -2.0690 0.2177
H -1.6590 -1.2408 -0.3113

O=[N+]([O-])c1cc2cccc(O)c2[nH]1, C8H6N2O3

Frequencies (harmonic, cm-1): 80, 98, 148, 194, 263, 276, 292, 330, 364, 457, 479, 527, 553, 575, 580, 618, 623, 715, 738, 754, 791, 828, 841, 875, 879, 969, 1000, 1046, 1080, 1124, 1176, 1208, 1229, 1297, 1323, 1376, 1397, 1420, 1465, 1491, 1536, 1574, 1598, 1636, 1692, 3175, 3198, 3213, 3280, 3672, 3843
Zero-point energy: 358 kJ/mol
Entropy at 298.15 K (vibrations below 60 cm^-1 counted as 60): 412.6 J/(mol K)
Rotational constants (GHz): 1.841, 0.541, 0.418

19
O=[N+]([O-])c1cc2cccc(O)c2[nH]1 C8H6N2O3
H 2.1897 -0.9607 -0.2226
H -2.4113 1.7602 0.5502
C -0.5053 0.7578 0.2862
C 1.6948 0.9275 0.5690
C -2.6122 -0.1851 -0.3268
O 3.9227 0.5202 0.5941
C -1.9691 -1.3576 -0.7839
C 0.1230 -0.4173 -0.1744
C 0.5302 1.6168 0.7643
C -0.6001 -1.4850 -0.7134
H 0.4480 2.5989 1.1928
H -2.5597 -2.1674 -1.1931
C -1.9064 0.8704 0.2045
N 3.0338 1.3222 0.8715
H -3.6885 -0.1277 -0.4003
O 0.1178 -2.5686 -1.1236
O 3.2007 2.4191 1.3817
N 1.4724 -0.2960 0.0062
H -0.4805 -3.2277 -1.4823

N#C[C@@H](F)Cc1ccccc1, C9H8FN

Frequencies (harmonic, cm-1): 36, 68, 89, 160, 241, 278, 322, 347, 411, 488, 558, 566, 618, 629, 712, 761, 827, 841, 860, 933, 989, 996, 1009, 1020, 1051, 1084, 1094, 1111, 1174, 1194, 1202, 1232, 1318, 1332, 1363, 1374, 1386, 1490, 1496, 1535, 1634, 1656, 2299, 3066, 3084, 3124, 3168, 3181, 3190, 3200, 3211
Zero-point energy: 389 kJ/mol
Entropy at 298.15 K (vibrations below 60 cm^-1 counted as 60): 408.1 J/(mol K)
Rotational constants (GHz): 2.198, 0.698, 0.582

19
N#C[C@@H](F)Cc1ccccc1 C9H8FN
C 0.5579 1.5993 0.0421
C -0.5542 -0.1193 -1.4132
F -0.3130 3.4096 1.3089
C -0.2699 1.3529 2.3671
N -0.0969 0.7822 3.3567
H 0.4423 2.2651 -0.8125
H 1.5595 1.7362 0.4477
H -1.5001 -1.6472 -2.5824
H -1.0188 0.6914 -1.9606
C 0.3186 0.1704 -0.3645
C 0.6498 -2.1992 -0.0245
H -0.4355 -3.5036 -1.3397
H 1.1195 -3.0054 0.5204
C 0.9195 -0.8810 0.3260
C -0.4544 2.0546 1.0854
H 1.5945 -0.6679 1.1442
H -1.4709 1.8774 0.7341
C -0.8244 -1.4361 -1.7659
C -0.2236 -2.4791 -1.0692

C=CCOCCc1ccccc1, C11H14O

Frequencies (harmonic, cm-1): 34, 49, 62, 116, 155, 188, 234, 276, 318, 353, 410, 440, 508, 560, 574, 629, 645, 711, 767, 785, 845, 859, 909, 925, 953, 984, 988, 1004, 1012, 1020, 1021, 1031, 1051, 1069, 1102, 1114, 1172, 1183, 1199, 1223, 1235, 1271, 1311, 1318, 1336, 1363, 1372, 1400, 1429, 1447, 1482, 1489, 1494, 1523, 1534, 1633, 1655, 1694, 2985, 2991, 3034, 3051, 3065, 3100, 3144, 3155, 3166, 3179, 3188, 3196, 3206, 3244
Zero-point energy: 587 kJ/mol
Entropy at 298.15 K (vibrations below 60 cm^-1 counted as 60): 444.4 J/(mol K)
Rotational constants (GHz): 1.506, 0.640, 0.556

26
C=CCOCCc1ccccc1 C11H14O
O 1.1334 -0.0793 1.6128
H -0.6789 2.0943 -1.6840
C -2.6191 -0.9397 -0.3061
H 3.1964 -0.0867 1.6546
C -1.8506 -0.1576 0.5488
H 0.5824 -1.1905 -0.5938
H -1.7827 -0.4074 1.5988
C 1.1661 1.1953 0.9996
H 1.5588 1.1186 -0.0195
H -0.2074 2.7794 0.6298
C 2.3546 -0.7706 1.4871
C -1.9893 0.4627 -2.1541
H 1.8225 1.8608 1.5723
C -1.2227 1.2423 -1.2949
H -0.6419 1.7436 1.9872
H 3.5089 -1.8947 -0.0041
C -2.6893 -0.6329 -1.6609
H -3.2860 -1.2407 -2.3264
H -2.0421 0.7116 -3.2049
C -1.1414 0.9408 0.0643
H -3.1600 -1.7903 0.0848
H 1.7618 -2.1266 -1.6732
H 2.3784 -1.5067 2.2927
C 1.5713 -1.6004 -0.7492
C -0.2493 1.7433 0.9698
C 2.5263 -1.4684 0.1685